Calculated positions (Å), relaxed positions (Å), forces (eV/Å, ±0.009) and work on the way back, half of force times distance (eV), distorted molecules. Atoms in the order of the SMILES, hydrogens last

O=C1OC[C@H](CO)[C@@H]1OC(F)(F)F

{"atoms": ["O", "C", "O", "C", "C", "C", "O", "C", "O", "C", "F", "F", "F", "H", "H", "H", "H", "H", "H", "H"],
 "positions": [[1.147, -2.503, -0.236], [0.74, -1.498, -0.702], [1.163, -0.8, -1.731], [0.474, 0.456, -1.941], [-0.123, 0.773, -0.558], [0.919, 1.473, 0.378], [1.239, 2.703, -0.298], [-0.414, -0.681, -0.095], [-0.477, -0.785, 1.328], [-1.537, -1.449, 1.799], [-1.439, -1.521, 3.171], [-2.72, -0.838, 1.524], [-1.659, -2.687, 1.338], [1.226, 1.184, -2.223], [-0.252, 0.318, -2.684], [-0.986, 1.378, -0.692], [0.448, 1.572, 1.372], [1.775, 0.85, 0.474], [1.783, 3.174, 0.305], [-1.369, -1.001, -0.551]],
 "relaxed_positions": [[1.129, -2.531, -0.269], [0.711, -1.488, -0.666], [1.201, -0.835, -1.741], [0.51, 0.422, -1.918], [-0.108, 0.748, -0.56], [0.888, 1.443, 0.351], [1.194, 2.684, -0.265], [-0.431, -0.656, -0.082], [-0.476, -0.777, 1.332], [-1.539, -1.436, 1.823], [-1.415, -1.492, 3.132], [-2.689, -0.811, 1.532], [-1.646, -2.671, 1.343], [1.239, 1.16, -2.234], [-0.247, 0.293, -2.691], [-0.993, 1.372, -0.665], [0.447, 1.587, 1.337], [1.787, 0.829, 0.465], [1.798, 3.166, 0.301], [-1.364, -1.005, -0.528]],
 "forces": [[0.906, -1.086, -0.294], [-1.905, 1.646, 1.487], [1.383, -0.344, -1.687], [1.145, -0.028, 2.116], [1.324, -0.996, 0.298], [-2.012, 0.041, -1.253], [-0.707, -1.146, 0.33], [-0.781, 1.054, -0.274], [-0.203, -0.281, -0.038], [-0.8, -0.16, 1.799], [0.055, 0.249, -1.995], [0.811, -0.103, 0.086], [0.236, 0.13, -0.04], [-0.044, -0.021, -0.186], [-0.996, -0.141, -1.041], [-0.753, 0.469, 0.277], [0.297, 0.431, -0.433], [0.921, -0.521, 0.098], [0.713, 0.838, 0.517], [0.411, -0.027, 0.234]],
 "work": [[0.012], [0.063], [0.041], [0.045], [0.022], [0.047], [0.032], [0.018], [-0.001], [0.021], [0.043], [0.012], [0.002], [0.001], [0.003], [0.005], [0.011], [0.011], [0.001], [0.004]]}

Sum of the work: 0.393 eV. Energy above the relaxed shape: 0.396 eV

Clc1ccc([C@H](Cl)CCBr)cc1

{"atoms": ["Cl", "C", "C", "C", "C", "C", "Cl", "C", "C", "Br", "C", "C", "H", "H", "H", "H", "H", "H", "H", "H", "H"],
 "positions": [[1.443, -3.424, -2.599], [0.877, -1.999, -1.837], [-0.438, -1.787, -1.69], [-0.914, -0.589, -1.045], [-0.048, 0.319, -0.608], [-0.546, 1.517, 0.141], [0.086, 3.008, -0.602], [-0.143, 1.533, 1.604], [-0.635, 0.313, 2.387], [-2.584, 0.128, 2.35], [1.313, 0.088, -0.749], [1.787, -1.016, -1.404], [-1.162, -2.527, -2.105], [-1.975, -0.469, -0.937], [-1.602, 1.543, 0.027], [-0.532, 2.395, 2.066], [0.928, 1.577, 1.692], [-0.331, 0.317, 3.394], [-0.243, -0.61, 1.904], [2.067, 0.846, -0.455], [2.869, -1.222, -1.522]],
 "relaxed_positions": [[1.446, -3.415, -2.643], [0.876, -1.983, -1.855], [-0.486, -1.787, -1.697], [-0.935, -0.631, -1.066], [-0.035, 0.321, -0.598], [-0.546, 1.525, 0.14], [0.084, 3.04, -0.6], [-0.165, 1.529, 1.616], [-0.629, 0.292, 2.355], [-2.573, 0.135, 2.368], [1.332, 0.104, -0.771], [1.795, -1.043, -1.399], [-1.184, -2.525, -2.064], [-1.997, -0.475, -0.932], [-1.625, 1.583, 0.038], [-0.573, 2.424, 2.086], [0.923, 1.576, 1.697], [-0.336, 0.324, 3.399], [-0.266, -0.623, 1.896], [2.042, 0.848, -0.433], [2.851, -1.213, -1.539]],
 "forces": [[0.228, -0.321, -0.182], [1.363, 0.528, -0.053], [-2.989, 0.331, 0.133], [-0.939, -3.069, -1.663], [1.004, 1.639, 1.299], [0.827, -0.211, 0.005], [0.043, 0.356, -0.178], [-0.566, -1.212, 0.12], [0.261, -0.801, -2.142], [0.275, 0.098, 0.09], [1.729, 0.94, -0.277], [0.98, -1.118, 0.073], [0.627, 0.734, 0.559], [-0.248, 0.113, 0.046], [-0.889, 0.231, 0.08], [-0.473, 1.232, 0.468], [0.569, -0.073, -0.035], [0.184, 0.186, 1.205], [-0.394, 0.531, 0.398], [-0.764, -0.48, -0.008], [-0.83, 0.364, 0.063]],
 "work": [[0.003], [0.004], [0.071], [0.092], [0.015], [-0.001], [0.005], [0.009], [0.043], [0.003], [0.027], [0.019], [0.005], [0.003], [0.015], [0.032], [-0.001], [0.003], [-0.001], [0.009], [0.009]]}

Sum of the work: 0.365 eV. Energy above the relaxed shape: 0.360 eV

C/N=C(\N)CC(C)C

{"atoms": ["C", "N", "C", "N", "C", "C", "C", "C", "H", "H", "H", "H", "H", "H", "H", "H", "H", "H", "H", "H", "H", "H"],
 "positions": [[3.153, 0.147, -0.823], [1.944, 0.563, -0.066], [0.911, 0.518, -0.627], [0.729, 0.07, -1.92], [-0.421, 0.966, 0.11], [-1.355, -0.157, 0.349], [-2.573, 0.353, 1.034], [-0.602, -1.283, 1.211], [3.174, -0.881, -1.061], [3.366, 0.72, -1.717], [4.029, 0.242, -0.229], [1.405, -0.55, -2.285], [-0.309, -0.196, -2.14], [-0.832, 1.695, -0.42], [-0.044, 1.457, 1.1], [-1.645, -0.622, -0.55], [-3.357, -0.437, 1.24], [-3.075, 1.09, 0.482], [-2.335, 0.799, 2.004], [-0.376, -0.769, 2.176], [-1.434, -2.061, 1.436], [0.192, -1.645, 0.703]],
 "relaxed_positions": [[3.148, 0.185, -0.781], [1.984, 0.623, -0.032], [0.856, 0.51, -0.621], [0.677, 0.046, -1.913], [-0.399, 0.946, 0.077], [-1.378, -0.195, 0.376], [-2.617, 0.359, 1.066], [-0.718, -1.273, 1.227], [3.102, -0.883, -1.027], [3.263, 0.741, -1.717], [4.039, 0.344, -0.181], [1.413, -0.505, -2.318], [-0.248, -0.25, -2.165], [-0.902, 1.703, -0.531], [-0.093, 1.414, 1.012], [-1.695, -0.648, -0.57], [-3.339, -0.43, 1.271], [-3.105, 1.118, 0.456], [-2.342, 0.818, 2.018], [-0.393, -0.85, 2.179], [-1.415, -2.084, 1.435], [0.16, -1.691, 0.738]],
 "forces": [[-0.381, 0.852, 0.783], [8.425, 0.407, 3.398], [-8.14, -0.112, -2.548], [-4.16, 0.018, -0.83], [4.71, -1.682, 2.555], [1.199, -1.405, 1.993], [-1.223, -1.508, 1.732], [-5.585, 1.949, 1.872], [-0.503, -1.381, -0.534], [-0.456, 0.253, -0.337], [0.517, 0.436, 0.869], [0.497, -0.623, -0.362], [3.057, 0.585, 0.398], [-1.967, 3.248, -2.472], [-0.738, -1.06, -1.591], [-0.368, -0.53, -1.418], [0.983, 0.594, -0.234], [-0.56, 1.131, -0.953], [0.112, -0.069, -0.036], [0.326, -0.704, -0.701], [1.729, 0.884, -0.36], [2.528, -1.284, -1.224]],
 "work": [[0.034], [0.238], [0.217], [0.105], [0.026], [0.04], [0.05], [0.349], [0.01], [0.026], [0.046], [-0.006], [0.072], [0.219], [0.111], [0.03], [0.007], [0.037], [-0.001], [0.025], [0.006], [-0.032]]}

Sum of the work: 1.609 eV. Energy above the relaxed shape: 1.573 eV

CC#CCC(=O)/C=C/B(O)O

{"atoms": ["C", "C", "C", "C", "C", "O", "C", "C", "B", "O", "O", "H", "H", "H", "H", "H", "H", "H", "H", "H"],
 "positions": [[-2.631, 2.629, 0.706], [-1.557, 1.883, 1.293], [-0.635, 1.173, 1.73], [0.409, 0.368, 2.3], [0.646, -0.895, 1.446], [0.668, -2.0, 2.0], [0.86, -0.642, 0.006], [1.041, -1.671, -0.848], [1.253, -1.479, -2.354], [1.305, -0.274, -2.885], [1.37, -2.549, -3.189], [-2.276, 3.638, 0.457], [-3.001, 2.169, -0.237], [-3.503, 2.735, 1.396], [0.183, 0.032, 3.289], [1.35, 0.923, 2.305], [0.866, 0.358, -0.352], [1.01, -2.686, -0.41], [1.454, -0.233, -3.822], [1.3, -3.385, -2.827]],
 "relaxed_positions": [[-2.642, 2.64, 0.701], [-1.559, 1.85, 1.279], [-0.666, 1.198, 1.762], [0.401, 0.36, 2.301], [0.625, -0.886, 1.455], [0.655, -1.986, 1.96], [0.832, -0.672, -0.006], [1.028, -1.702, -0.841], [1.257, -1.507, -2.373], [1.329, -0.245, -2.871], [1.387, -2.553, -3.242], [-2.305, 3.647, 0.466], [-3.002, 2.178, -0.217], [-3.476, 2.713, 1.395], [0.182, 0.039, 3.317], [1.339, 0.923, 2.318], [0.821, 0.347, -0.371], [1.011, -2.691, -0.39], [1.463, -0.244, -3.821], [1.318, -3.41, -2.821]],
 "forces": [[-1.298, 0.787, -0.501], [2.911, -2.613, 1.329], [-3.055, 2.494, -1.152], [0.698, -0.724, -0.75], [-0.05, -0.68, 1.557], [0.023, 1.457, -1.226], [0.13, -1.676, -0.218], [-0.18, -0.187, 1.168], [-0.042, -1.614, -0.095], [0.05, 1.905, -0.033], [0.271, 2.098, -1.523], [-0.221, -0.182, 0.039], [0.291, 0.187, 0.642], [0.728, -0.13, -0.49], [-0.125, -0.074, 0.637], [0.041, 0.036, 0.106], [-0.031, 0.751, -0.116], [0.01, 0.596, -0.17], [0.036, -0.167, -0.404], [-0.185, -2.267, 1.201]],
 "work": [[0.013], [0.031], [0.06], [0.0], [0.004], [0.035], [0.025], [0.008], [0.023], [0.028], [0.038], [0.003], [0.007], [0.012], [0.009], [0.0], [-0.002], [-0.003], [0.001], [0.03]]}

Sum of the work: 0.321 eV. Energy above the relaxed shape: 0.319 eV